# Calculated conformers of CC[C@@H](N)C(=O)NCC(F)(F)F (gas phase, atoms numbered as in the SMILES, hydrogens last, ±0.4 kJ/mol)

conformer: shape, ΔE (kJ/mol)
1: C1-C2-C3-N4 -62°; C2-C3-N4-H19 39°; C2-C3-C5-O6 40°; C3-C5-N7-C8 180°; C5-N7-C8-C9 -111°, 0.0
2: C1-C2-C3-N4 63°; C2-C3-N4-H19 -79°; C2-C3-C5-O6 40°; C3-C5-N7-C8 180°; C5-N7-C8-C9 -112°, 0.7
3: C1-C2-C3-N4 -60°; C2-C3-N4-H19 -153°; C2-C3-C5-O6 68°; C3-C5-N7-C8 180°; C5-N7-C8-C9 110°, 1.0
4: C1-C2-C3-N4 63°; C2-C3-N4-H19 37°; C2-C3-C5-O6 40°; C3-C5-N7-C8 -174°; C5-N7-C8-C9 105°, 1.5
5: C1-C2-C3-N4 177°; C2-C3-N4-H19 -45°; C2-C3-C5-O6 84°; C3-C5-N7-C8 -179°; C5-N7-C8-C9 105°, 1.6